Reaction thermochemistry, calculated (isolated molecules, 298.15 K, machine-learned potential, ±0.6 kcal/mol)

reaction: type; ΔH (kcal/mol)
CC1CC(C(F)(F)F)CO1 + ClCl → FC(F)(F)C1COC(CCl)C1 + Cl: chlorination of a saturated carbon; -26.8
CC1CC(C(F)(F)F)CO1 + C → CC1COC(C)C1 + FC(F)F: exchange of groups with methane; 9.6
CC1CC(C(F)(F)F)CO1 + ClCl → CC1OCC(C(F)(F)F)C1Cl + Cl: chlorination of a saturated carbon; -28.4
CC1CC(C(N)=O)CO1 + O → CC1CC(C(=O)O)CO1 + N: hydrolysis of the C(=O)-N bond; 1.9
CC1CC(C(N)=O)CO1 + ClCl → CC1OCC(C(N)=O)C1Cl + Cl: chlorination of a saturated carbon; -29.6
CC1CC(C(N)=O)CO1 + ClCl → NC(=O)C1COC(CCl)C1 + Cl: chlorination of a saturated carbon; -27.5
CC1CC(C(N)=O)CO1 + C → CC1COC(C)C1 + NC=O: exchange of groups with methane; 9.5
CC1CC(C2CC2)CO1 + [H][H] → CC1CC(C(C)C)CO1: opening of the three-membered ring with hydrogen; -37.7
CC1CC(C2CC2)CO1 + ClCl → CC1(Cl)CC(C2CC2)CO1 + Cl: chlorination of a saturated carbon; -37.1
CC1CC(C2CC2)CO1 + [H][H] → CCCC1COC(C)C1: opening of the three-membered ring with hydrogen; -36.0
CC1CC(C2CC2)CO1 + ClCl → CC1CC(C2CC2)C(Cl)O1 + Cl: chlorination of a saturated carbon; -36.0
CC1CC(C=O)CO1 + C → C=O + CC1COC(C)C1: exchange of groups with methane; 10.3
CC1CC(C=O)CO1 + NO → CC1CC(C=NO)CO1 + O: oxime formation; -12.9
CC1CC(C=O)CO1 + C#N → CC1CC(C(O)C#N)CO1: addition of hydrogen cyanide to the carbonyl group; -14.6
CC1CC(C=O)CO1 + [H][H] → CC1CC(CO)CO1: hydrogenation of the C=O bond; -18.3
CC1CC(C=O)CO1 + OO → CC1CC(C(=O)O)CO1 + O: oxidation of the C(=O)-H group with hydrogen peroxide; -88.6
CC1CC(C=O)CO1 + ClCl → CC1OCC(C=O)C1Cl + Cl: chlorination of a saturated carbon; -29.5
CC1CC(C=O)CO1 + ClCl → CC1CC(C=O)C(Cl)O1 + Cl: chlorination of a saturated carbon; -34.2
CC1CC(C=O)CO1 + O → CC1CC(C(O)O)CO1: hydration of the carbonyl group; -8.8
CC1CC(Cl)CO1 + ClCl → CC1OCC(Cl)C1Cl + Cl: chlorination of a saturated carbon; -29.0
CC1CC(Cl)CO1 + ClCl → CC1CC(Cl)C(Cl)O1 + Cl: chlorination of a saturated carbon; -34.8
CC1CC(Cl)CO1 + O → CC1CC(O)CO1 + Cl: exchange of chlorine for hydroxyl; 4.3
CC1CC(Cl)CO1 → CC1CC=CO1 + Cl: loss of hydrogen chloride; 11.3
CC1CC(Cl)CO1 → CC1C=CCO1 + Cl: loss of hydrogen chloride; 14.8
CC1CC(O)CO1 → CC1CC=CO1 + O: loss of water; 7.1
CC1CC(O)CO1 → CC1CC(=O)CO1 + [H][H]: loss of hydrogen from the alcohol; 14.2
CC1CC(O)CO1 + ClCl → CC1(Cl)CC(O)CO1 + Cl: chlorination of a saturated carbon; -36.9
CC1CC(O)CO1 → CC1C=CCO1 + O: loss of water; 10.5
CC1CC(O)CO1 + ClCl → CC1CC(O)C(Cl)O1 + Cl: chlorination of a saturated carbon; -35.2
CC1CC(S)CO1 + ClCl → SC1COC(CCl)C1 + Cl: chlorination of a saturated carbon; -28.1
CC1CC(S)CO1 + ClCl → CC1CC(S)C(Cl)O1 + Cl: chlorination of a saturated carbon; -35.3
CC1COC(C#N)C1 + O → CC1COC(C(N)=O)C1: addition of water to the C≡N bond; -22.7
CC1COC(C#N)C1 + ClCl → CC1CC(C#N)OC1Cl + Cl: chlorination of a saturated carbon; -33.5
CC1COC(C#N)C1 + C → C#N + CC1COC(C)C1: exchange of groups with methane; 5.1
CC1COC(C#N)C1 + ClCl → CC1COC(Cl)(C#N)C1 + Cl: chlorination of a saturated carbon; -29.4
CC1COC(C(=O)O)C1 + CN → CNC(=O)C1CC(C)CO1 + O: condensation of the acid with methylamine; -9.5
CC1COC(C(=O)O)C1 + ClCl → CC1(Cl)COC(C(=O)O)C1 + Cl: chlorination of a saturated carbon; -31.2
CC1COC(C(=O)O)C1 + ClCl → CC1COC(C(=O)O)C1Cl + Cl: chlorination of a saturated carbon; -28.8
CC1COC(C(=O)O)C1 → CC1CCOC1 + O=C=O: loss of carbon dioxide; -4.2
CC1COC(C(=O)O)C1 + C → CC1COC(C)C1 + O=CO: exchange of groups with methane; 7.7
CC1COC(C(=O)O)C1 + CO → COC(=O)C1CC(C)CO1 + O: esterification with methanol; -3.3
CC1COC(C(C)(C)C)C1 + ClCl → CC1COC(C(C)(C)C)C1Cl + Cl: chlorination of a saturated carbon; -30.2
CC1COC(C(C)(C)C)C1 + C → CC(C)C + CC1COC(C)C1: exchange of groups with methane; 4.8
CC1COC(C(C)(C)C)C1 + C → CC + CC1COC(C(C)C)C1: exchange of groups with methane; 4.8
CC1COC(C(C)(C)C)C1 + ClCl → CC(C)(C)C1CC(CCl)CO1 + Cl: chlorination of a saturated carbon; -28.5
CC1COC(C(F)(F)F)C1 + ClCl → CC1COC(C(F)(F)F)C1Cl + Cl: chlorination of a saturated carbon; -28.1
CC1COC(C(F)(F)F)C1 + ClCl → CC1COC(Cl)(C(F)(F)F)C1 + Cl: chlorination of a saturated carbon; -30.3
CC1COC(C(F)(F)F)C1 + C → CC1COC(C)C1 + FC(F)F: exchange of groups with methane; 7.0
CC1COC(C2CC2)C1 + ClCl → CC1(Cl)COC(C2CC2)C1 + Cl: chlorination of a saturated carbon; -32.5
CC1COC(C2CC2)C1 + [H][H] → CCCC1CC(C)CO1: opening of the three-membered ring with hydrogen; -36.1
CC1COC(C2CC2)C1 + ClCl → CC1COC(C2(Cl)CC2)C1 + Cl: chlorination of a saturated carbon; -30.8
CC1COC(C2CC2)C1 + [H][H] → CC1COC(C(C)C)C1: opening of the three-membered ring with hydrogen; -37.9